## Calculated conformers of CP(C)/C=N/Cc1ccc(C(F)(F)F)cc1 (isolated molecules, atoms numbered as in the SMILES, hydrogens last, ±0.1 kcal/mol)

| conformer | shape | relative energy (kcal/mol) |
| --- | --- | --- |
| 1 | C1-P2-C4-N5 -22°; C4-N5-C6-C7 -125°; N5-C6-C7-C8 -43°; C9-C10-C11-F12 -154° | 0.00 |
| 2 | C1-P2-C4-N5 -26°; C4-N5-C6-C7 -129°; N5-C6-C7-C8 -39°; C9-C10-C11-F12 34° | 0.04 |
| 3 | C1-P2-C4-N5 -125°; C4-N5-C6-C7 -126°; N5-C6-C7-C8 -21°; C9-C10-C11-F12 45° | 0.08 |
| 4 | C1-P2-C4-N5 22°; C4-N5-C6-C7 -117°; N5-C6-C7-C8 111°; C9-C10-C11-F12 -42° | 0.42 |